Tautomers (computed, gas phase, 298.15 K, ±0.5 kcal/mol)

tautomer A,tautomer B,ΔH (A to B) (kcal/mol),ΔG (A to B) (kcal/mol),B at equilibrium (%)
N=C(O)c1conn1,NC(=O)c1conn1,-12.7,-13.1,>99
NCC=CC(O)=Cc1ccccc1,NCC=CC(=O)Cc1ccccc1,-5.6,-6.0,>99
COc1ccc(C2CC2=C(O)O)cc1,COc1ccc(C2CC2C(=O)O)cc1,-37.7,-36.9,>99
COc1ncc(-c2ccccc2)[nH]1,COc1nc(-c2ccccc2)c[nH]1,-1.1,-0.9,83
CC(C)(C)C(N)=C(O)NCC#N,CC(C)(C)C(N)C(=O)NCC#N,-25.8,-25.7,>99
CC(C)(C)C(N)C(O)=NCC#N,CC(C)(C)C(N)C(=O)NCC#N,-11.7,-11.8,>99
CC(C)(C)C(=N)C(O)NCC#N,CC(C)(C)C(N)C(=O)NCC#N,-22.1,-22.2,>99
CC(C)(C)CC(=O)CC=O,CC(C)(C)CC(=O)C=CO,-4.8,-3.6,>99
CC(C)(C)C=C(O)C=CO,CC(C)(C)CC(=O)C=CO,-18.4,-18.1,>99
CC(C)(C)CC(O)=CC=O,CC(C)(C)CC(=O)C=CO,-0.2,-0.3,62
CC(C)(C)C=C(O)CC=O,CC(C)(C)CC(=O)C=CO,-14.5,-13.5,>99